## Enthalpies of isomers, calculated (gas phase, 298.15 K, ±0.4 kcal/mol)

### C10H15N5O2S

isomer: enthalpy above the lowest of these (kcal/mol)
- O=C(N[C@@H]1CNSC1)N[C@H]1NCCc2ocnc21: 0.0
- O=C(N[C@@H]1CNSC1)N[C@@H]1NCCc2ocnc21: 1.0

### C4H4N2O3S

- O=[N+]([O-])c1csc(CO)n1: 0.0
- O=[N+]([O-])c1nc(CO)cs1: 2.8
- COc1nc([N+](=O)[O-])cs1: 3.6
- COc1csc([N+](=O)[O-])n1: 8.8
- CSc1coc([N+](=O)[O-])n1: 15.2
- COc1scnc1[N+](=O)[O-]: 16.0
- CSc1cc([N+](=O)[O-])on1: 34.9